Geometry and vibrations (computed, gas phase, Å, at the energy minimum)

COC/N=C\C=C/N, C5H10N2O

18
C5H10N2O
C -1.58 0.63 -3.01
O -0.97 1.59 -2.17
C -0.70 1.07 -0.90
N 0.29 0.01 -0.96
C 0.73 -0.46 0.14
C 0.35 -0.08 1.49
C 0.90 -0.61 2.60
N 1.85 -1.60 2.67
H -0.93 -0.23 -3.17
H -2.53 0.29 -2.59
H -1.78 1.13 -3.96
H -1.63 0.68 -0.45
H -0.34 1.91 -0.31
H 1.47 -1.25 0.04
H -0.42 0.67 1.63
H 0.55 -0.27 3.57
H 2.39 -1.80 1.85
H 2.36 -1.67 3.53

Harmonic vibrations (cm^-1): 33, 67, 122, 150, 210, 230, 264, 352, 415, 466, 496, 570, 580, 712, 768, 916, 967, 982, 993, 1061, 1087, 1109, 1178, 1185, 1225, 1236, 1323, 1329, 1396, 1410, 1470, 1475, 1490, 1496, 1524, 1646, 1669, 1702, 2950, 2999, 3067, 3083, 3089, 3145, 3187, 3221, 3608, 3720
Zero-point energy: 4.177 eV
Entropy at 298.15 K (vibrations below 60 cm^-1 counted as 60): 396.5 J/(mol K)
Rotational constants (GHz): 8.785, 0.729, 0.697

COC/N=C\C=C\N, C5H10N2O

18
C5H10N2O
C 1.90 -0.17 2.96
O 2.33 0.17 1.65
C 1.33 -0.05 0.70
N 0.20 0.83 0.91
C -0.73 0.82 0.03
C -0.82 0.03 -1.18
C -1.88 0.17 -1.99
N -2.13 -0.55 -3.13
H 2.74 -0.00 3.62
H 1.60 -1.22 3.00
H 1.05 0.45 3.26
H 1.81 0.14 -0.27
H 1.00 -1.10 0.74
H -1.57 1.50 0.21
H -0.03 -0.67 -1.43
H -2.67 0.87 -1.73
H -2.76 -0.16 -3.80
H -1.36 -1.06 -3.54

Harmonic vibrations (cm^-1): 41, 107, 132, 140, 198, 221, 278, 347, 395, 466, 477, 530, 543, 677, 827, 926, 971, 987, 999, 1063, 1090, 1171, 1183, 1190, 1232, 1251, 1328, 1339, 1344, 1410, 1428, 1471, 1491, 1496, 1524, 1649, 1680, 1710, 2943, 2997, 3058, 3083, 3086, 3144, 3172, 3181, 3598, 3716
Zero-point energy: 4.171 eV
Entropy at 298.15 K (vibrations below 60 cm^-1 counted as 60): 394.7 J/(mol K)
Rotational constants (GHz): 8.237, 0.700, 0.669

COC/N=C/C=C\[S@@](C)=O, C6H11NO2S

21
C6H11NO2S
C -0.75 3.71 -0.26
O -0.68 2.30 -0.16
C -1.85 1.77 0.40
N -1.85 0.34 0.48
C -0.84 -0.29 0.03
C -0.84 -1.75 0.10
C 0.18 -2.53 -0.27
S 1.69 -1.94 -0.99
C 2.72 -2.34 0.44
O 2.05 -2.91 -2.05
H 0.19 4.05 -0.68
H -0.90 4.17 0.72
H -1.57 4.01 -0.92
H -2.01 2.16 1.41
H -2.72 2.06 -0.21
H 0.01 0.21 -0.42
H -1.74 -2.20 0.50
H 0.13 -3.62 -0.22
H 2.60 -3.39 0.67
H 2.42 -1.71 1.28
H 3.75 -2.13 0.15

Harmonic vibrations (cm^-1): 28, 55, 64, 77, 153, 175, 204, 226, 237, 278, 291, 318, 356, 385, 476, 578, 657, 690, 756, 780, 952, 971, 977, 996, 1007, 1072, 1089, 1099, 1123, 1153, 1190, 1219, 1236, 1289, 1328, 1340, 1392, 1419, 1453, 1471, 1481, 1503, 1504, 1521, 1636, 1691, 2990, 3003, 3022, 3041, 3061, 3126, 3150, 3150, 3154, 3158, 3182
Zero-point energy: 4.583 eV
Entropy at 298.15 K (vibrations below 60 cm^-1 counted as 60): 461.3 J/(mol K)
Rotational constants (GHz): 2.151, 0.455, 0.413

COC/N=C/C=C\[SiH3], C5H11NOSi

19
C5H11NOSi
C -1.47 -0.01 -3.18
O -0.62 0.36 -2.12
C -0.92 -0.36 -0.95
N -0.07 -0.04 0.15
C 0.84 0.85 0.02
C 1.71 1.16 1.15
C 1.64 0.51 2.33
Si 0.46 -0.88 2.75
H -1.37 -1.07 -3.41
H -2.52 0.20 -2.94
H -1.18 0.57 -4.04
H -1.96 -0.17 -0.64
H -0.82 -1.44 -1.14
H 0.99 1.38 -0.92
H 2.43 1.95 1.00
H 2.33 0.82 3.10
H 0.64 -2.07 1.90
H 0.84 -1.28 4.13
H -0.95 -0.46 2.80

Harmonic vibrations (cm^-1): 30, 78, 79, 162, 176, 203, 234, 329, 330, 359, 408, 568, 620, 642, 700, 748, 832, 923, 957, 978, 982, 999, 1014, 1040, 1093, 1103, 1152, 1190, 1199, 1234, 1289, 1372, 1410, 1426, 1482, 1502, 1506, 1522, 1616, 1697, 2206, 2258, 2262, 2986, 3002, 3018, 3059, 3120, 3141, 3148, 3167
Zero-point energy: 4.125 eV
Entropy at 298.15 K (vibrations below 60 cm^-1 counted as 60): 413.8 J/(mol K)
Rotational constants (GHz): 4.058, 0.759, 0.650